Isomers (calculated, gas phase, 298.15 K, ±0.3 kcal/mol):

C16H21N3O4S:

isomer	relative enthalpy (kcal/mol)
C#C[C@@](O)(c1cccc(N)c1)[C@@]12SCNC[C@]1(OC)NCO[C@H]2O	6.7
C#C[C@@](O)(c1cccc(N)c1)[C@@]12SCNC[C@@]1(OC)NCO[C@H]2O	6.8
C#C[C@@](O)(c1cccc(N)c1)[C@@]12SCNC[C@]1(OC)NCO[C@@H]2O	4.9
C#C[C@@](O)(c1cccc(N)c1)[C@]12SCNC[C@@]1(OC)NCO[C@@H]2O	0.0

C9H11N3O5S:

isomer	relative enthalpy (kcal/mol)
CCS(=O)(=O)[C@@H]1c2nncnc2O[C@@H]1C(=O)OC	3.6
CCS(=O)(=O)[C@@H]1c2nncnc2O[C@H]1C(=O)OC	0.0

C16H25NO2:

isomer	relative enthalpy (kcal/mol)
O=C(N[C@@H]1CC[C@@H]2CC[C@@H]21)[C@H]1C[C@H]2CCCO[C@@H]2C1	0.0
O=C(N[C@@H]1CC[C@@H]2CC[C@H]21)[C@@H]1C[C@H]2CCCO[C@H]2C1	18.6

C14H25N:

isomer	relative enthalpy (kcal/mol)
C1C[C@@H]2CC[C@@H](CCC3CC3)[C@@H]2CCN1	0.0
C1C[C@@H]2CC[C@@H](CCC3CC3)[C@H]2CCN1	1.7
C1C[C@@H]2CC[C@H](CCC3CC3)[C@@H]2CCN1	2.2
C1C[C@@H]2CC[C@H](CCC3CC3)[C@H]2CCN1	0.3

C11H13NO2:

isomer	relative enthalpy (kcal/mol)
NC[C@@H]1C[C@H](c2ccccc2)OC1=O	0.0
NC[C@@H]1C[C@@H](c2ccccc2)OC1=O	0.2

C10H9N3O2:

isomer	relative enthalpy (kcal/mol)
C/C=C/c1c(O)cnc(C(N)=O)c1C#N	0.0
C/C=C\c1c(O)cnc(C(N)=O)c1C#N	0.5